# Computed geometry (isolated molecules, Å, at the energy minimum)

28
C10H15NO2
H -0.359 -1.142 1.203
C 0.081 0.725 3.000
H -1.002 -2.710 -0.557
H -1.374 0.535 -0.191
H 1.242 -4.458 0.691
C -0.382 0.776 -0.546
H 0.280 -3.610 -1.482
C 0.004 -3.103 -0.571
H 0.502 2.132 -1.840
C 0.710 0.128 -0.140
H 1.981 0.060 3.630
C 0.656 -1.029 0.806
H 1.693 0.397 -0.513
H -0.366 3.581 -3.315
H 2.052 -2.305 -0.290
H -0.036 1.337 3.880
O 1.568 -0.838 1.893
N -0.375 1.824 -1.463
H -0.042 -3.549 1.608
C -1.524 2.474 -1.843
C 1.205 0.017 2.879
H -0.708 0.732 2.268
O -2.617 2.155 -1.423
H -2.132 3.618 -3.520
C -1.321 3.623 -2.797
H -1.375 4.553 -2.234
C 0.578 -3.608 0.726
C 1.061 -2.314 0.144
SMILES: C=CO[C@@H](/C=C/NC(C)=O)C1CC1

28
C10H15NO2
H 0.726 0.168 -0.902
H -0.202 2.067 2.594
C -0.167 -0.127 2.333
C -1.684 1.432 -0.558
H -1.576 -2.244 0.713
H 1.548 0.856 1.326
N 0.727 -0.775 -1.251
H -0.305 -0.999 2.958
H -3.465 1.328 -1.609
H 3.418 -0.322 -2.872
H -1.371 2.364 -1.009
H -3.154 -0.101 -0.472
C 2.384 0.014 -2.842
C -0.141 -1.687 -0.666
H 2.314 0.922 -2.248
H 0.225 1.144 4.111
H -0.110 -2.659 -1.135
C 0.170 1.154 3.033
C 1.530 -1.109 -2.311
C -1.074 -0.138 1.124
C -0.957 -1.430 0.361
O 1.551 -2.225 -2.791
H 1.998 -0.107 2.805
C -2.833 0.843 -0.882
C 1.229 0.412 2.256
H 2.075 0.228 -3.863
H -2.108 -0.020 1.464
O -0.748 1.011 0.335
SMILES: C=CO[C@@H](/C=C\NC(C)=O)C1CC1